Bond strengths, calculated (gas phase, 298.15 K, some bonds left out, from a machine-learned potential, ±0.5 kcal/mol):

**CCC(C)(C)C(C)(C)C**

| bond | radicals formed | bond dissociation enthalpy (kcal/mol) |
| --- | --- | --- |
| C-C | CC[C](C)C + C[C](C)C | 77.4 |
| C-C | [CH2]C + C[C](C)C(C)(C)C | 81.8 |
| C-C | CCC(C)(C)[C](C)C + [CH3] | 83.0 |
| C-C | CC[C](C)C(C)(C)C + [CH3] | 83.5 |
| C-C | [CH3] + [CH2]C(C)(C)C(C)(C)C | 87.3 |
| C-H | C[CH]C(C)(C)C(C)(C)C + [H] | 98.3 |
| C-H | [CH2]CC(C)(C)C(C)(C)C + [H] | 100.6 |
| C-H | [CH2]C(C)(CC)C(C)(C)C + [H] | 100.8 |
| C-H | [CH2]C(C)(C)C(C)(C)CC + [H] | 101.4 |

**CC(=O)C=CF**

| bond | radicals formed | bond dissociation enthalpy (kcal/mol) |
| --- | --- | --- |
| C-C | [CH3] + O=[C]C=CF | 84.1 |
| C-H | [CH2]C(=O)C=CF + [H] | 96.0 |
| C-C | C[C]=O + [CH]=CF | 98.9 |
| C-H | CC(=O)C=[C]F + [H] | 112.3 |
| C-H | CC(=O)[C]=CF + [H] | 113.8 |
| C-F | [CH]=CC(C)=O + [F] | 123.2 |

**Fc1ncco1**

| bond | radicals formed | bond dissociation enthalpy (kcal/mol) |
| --- | --- | --- |
| C-H | Fc1n[c]co1 + [H] | 119.7 |
| C-H | Fc1nc[c]o1 + [H] | 122.3 |
| C-F | [F] + [c]1ncco1 | 131.4 |

**C#Cc1coc(C=C)n1**

| bond | radicals formed | bond dissociation enthalpy (kcal/mol) |
| --- | --- | --- |
| C-H | C#Cc1coc([C]=C)n1 + [H] | 108.3 |
| C-H | [CH]=Cc1nc(C#C)co1 + [H] | 112.8 |
| C-H | C#Cc1[c]oc(C=C)n1 + [H] | 121.9 |
| C-C | C#Cc1co[c]n1 + [CH]=C | 125.9 |
| C-H | [C]#Cc1coc(C=C)n1 + [H] | 130.3 |
| C-C | [C]#C + C=Cc1n[c]co1 | 144.8 |

**O=CCOC(=O)C(O)O**

| bond | radicals formed | bond dissociation enthalpy (kcal/mol) |
| --- | --- | --- |
| C-C | [CH]=O + [CH2]OC(=O)C(O)O | 80.8 |
| C-H | O=CCOC(=O)[C](O)O + [H] | 81.8 |
| C-O | O=CCOC(=O)[CH]O + [OH] | 84.3 |
| C-H | O=[C]COC(=O)C(O)O + [H] | 89.6 |
| C-H | O=C[CH]OC(=O)C(O)O + [H] | 90.0 |
| C-C | O=[C]OCC=O + O[CH]O | 91.6 |
| C-O | [O]CC=O + O=[C]C(O)O | 100.7 |
| O-H | [O]C(O)C(=O)OCC=O + [H] | 107.0 |

**NC1(NO)CCCCS1**

| bond | radicals formed | bond dissociation enthalpy (kcal/mol) |
| --- | --- | --- |
| N-O | [NH]C1(N)CCCCS1 + [OH] | 61.2 |
| C-N | N[C]1CCCCS1 + [NH]O | 64.5 |
| O-H | NC1(N[O])CCCCS1 + [H] | 75.4 |
| C-N | [NH2] + ON[C]1CCCCS1 | 81.4 |
| N-H | NC1([N]O)CCCCS1 + [H] | 82.5 |
| C-H | NC1(NO)CCC[CH]S1 + [H] | 94.3 |
| C-H | NC1(NO)CC[CH]CS1 + [H] | 97.1 |
| C-H | NC1(NO)C[CH]CCS1 + [H] | 97.9 |
| C-H | NC1(NO)[CH]CCCS1 + [H] | 98.6 |
| N-H | [NH]C1(NO)CCCCS1 + [H] | 100.0 |

**CC(C)CC=CS**

| bond | radicals formed | bond dissociation enthalpy (kcal/mol) |
| --- | --- | --- |
| C-C | C[CH]C + [CH2]C=CS | 71.2 |
| S-H | CC(C)CC=C[S] + [H] | 79.5 |
| C-H | CC(C)[CH]C=CS + [H] | 83.2 |
| C-S | [CH]=CCC(C)C + [SH] | 87.1 |
| C-C | [CH3] + C[CH]CC=CS | 88.8 |
| C-H | C[C](C)CC=CS + [H] | 97.3 |
| C-C | [CH2]C(C)C + [CH]=CS | 101.6 |
| C-H | [CH2]C(C)CC=CS + [H] | 102.0 |
| C-H | CC(C)CC=[C]S + [H] | 104.7 |
| C-H | CC(C)C[C]=CS + [H] | 107.6 |

**C1=NNCC1**

| bond | radicals formed | bond dissociation enthalpy (kcal/mol) |
| --- | --- | --- |
| C-H | [CH]1C=NNC1 + [H] | 81.1 |
| N-H | C1=N[N]CC1 + [H] | 86.8 |
| C-H | [CH]1CC=NN1 + [H] | 89.9 |
| C-H | [C]1=NNCC1 + [H] | 111.9 |